**Conformers (calculated, gas phase, atoms numbered as in the SMILES, hydrogens last, ±0.1 kcal/mol)**

CS/C=C(\C)c1ccc([N+](=O)[O-])cc1

conformer: shape | energy above the lowest (kcal/mol)
1: C1-S2-C3-C4 175°; C3-C4-C6-C7 -151°; C8-C9-N10-O11 1° | 0.00
2: C1-S2-C3-C4 159°; C3-C4-C6-C7 -38°; C8-C9-N10-O11 179° | 0.48

C=C/C=C/CO[C@@H](Br)C=C

1: C1-C2-C3-C4 -179°; C3-C4-C5-O6 -116°; C4-C5-O6-C7 62°; C5-O6-C7-Br8 69°; O6-C7-C9-C10 0° | 0.00
2: C1-C2-C3-C4 -179°; C3-C4-C5-O6 -114°; C4-C5-O6-C7 62°; C5-O6-C7-Br8 68°; O6-C7-C9-C10 131° | 0.17
3: C1-C2-C3-C4 179°; C3-C4-C5-O6 7°; C4-C5-O6-C7 80°; C5-O6-C7-Br8 77°; O6-C7-C9-C10 2° | 0.95
4: C1-C2-C3-C4 179°; C3-C4-C5-O6 121°; C4-C5-O6-C7 172°; C5-O6-C7-Br8 70°; O6-C7-C9-C10 0° | 1.05
5: C1-C2-C3-C4 179°; C3-C4-C5-O6 -123°; C4-C5-O6-C7 -178°; C5-O6-C7-Br8 72°; O6-C7-C9-C10 1° | 1.07

C=C/C=C\CO[C@@H](Br)C=C

1: C1-C2-C3-C4 178°; C3-C4-C5-O6 124°; C4-C5-O6-C7 170°; C5-O6-C7-Br8 70°; O6-C7-C9-C10 -2° | 0.00
2: C1-C2-C3-C4 178°; C3-C4-C5-O6 80°; C4-C5-O6-C7 177°; C5-O6-C7-Br8 71°; O6-C7-C9-C10 0° | 0.08
3: C1-C2-C3-C4 178°; C3-C4-C5-O6 127°; C4-C5-O6-C7 171°; C5-O6-C7-Br8 70°; O6-C7-C9-C10 130° | 0.24
4: C1-C2-C3-C4 179°; C3-C4-C5-O6 130°; C4-C5-O6-C7 83°; C5-O6-C7-Br8 75°; O6-C7-C9-C10 2° | 1.36
5: C1-C2-C3-C4 179°; C3-C4-C5-O6 129°; C4-C5-O6-C7 -156°; C5-O6-C7-Br8 -57°; O6-C7-C9-C10 13° | 1.93

FC(F)(F)c1ccc(NC(=S)N[SiH3])cc1

1: F1-C2-C5-C6 -23°; C7-C8-N9-C10 136°; C8-N9-C10-S11 175°; N9-C10-N12-Si13 -179° | 0.00
2: F1-C2-C5-C6 87°; C7-C8-N9-C10 147°; C8-N9-C10-S11 1°; N9-C10-N12-Si13 179° | 1.93
3: F1-C2-C5-C6 90°; C7-C8-N9-C10 141°; C8-N9-C10-S11 -3°; N9-C10-N12-Si13 -23° | 4.61
4: F1-C2-C5-C6 44°; C7-C8-N9-C10 153°; C8-N9-C10-S11 151°; N9-C10-N12-Si13 -30° | 4.74

Cc1ccc(CN)[nH]1

1: C4-C5-C6-N7 141°; C5-C6-N7-H16 -68° | 0.00
2: C4-C5-C6-N7 99°; C5-C6-N7-H16 -55° | 2.01
3: C4-C5-C6-N7 24°; C5-C6-N7-H16 61° | 2.95

C/N=C(/CCF)N(C)C

1: N2-C3-C4-C5 4°; C3-C4-C5-F6 -180°; N2-C3-N7-C8 -64° | 0.00
2: N2-C3-C4-C5 90°; C3-C4-C5-F6 63°; N2-C3-N7-C8 160° | 0.62
3: N2-C3-C4-C5 70°; C3-C4-C5-F6 68°; N2-C3-N7-C8 -161° | 0.79
4: N2-C3-C4-C5 113°; C3-C4-C5-F6 -60°; N2-C3-N7-C8 153° | 2.27